Enthalpies of isomers, calculated (gas phase, 298.15 K)

C15H23N3O2S3 (±0.014 eV)

isomer: ΔH relative to the lowest isomer listed (eV)
- O=C(N[C@H]1CCS[C@H](S)C1)[C@H]1C[C@@H](COc2ccns2)CCN1: 0.000
- O=C(N[C@H]1CCS[C@H](S)C1)[C@@H]1C[C@@H](COc2ccns2)CCN1: 0.044
- O=C(N[C@H]1CCS[C@@H](S)C1)[C@H]1C[C@H](COc2ccns2)CCN1: 0.054
- O=C(N[C@H]1CCS[C@H](S)C1)[C@H]1C[C@H](COc2ccns2)CCN1: 0.100

C5H12BrNO (±0.016 eV)

- NC[C@H](Br)CCCO: 0.000
- CN(C)C[C@H](Br)CO: 0.391
- COC[C@H](Br)N(C)C: 0.708

C6H12ClNS (±0.008 eV)

- N[C@H]1CC[C@H](Cl)[C@@H](S)C1: 0.000
- N[C@H]1CC[C@@H](Cl)[C@H](S)C1: 0.013
- N[C@H]1CC[C@@H](Cl)[C@@H](S)C1: 0.014
- N[C@H]1CC[C@H](Cl)[C@H](S)C1: 0.039

C8H10O3 (±0.009 eV)

- CC(=O)O/C(=C\C=O)C1CC1: 0.000
- CC(=O)O/C(=C/C=O)C1CC1: 0.023

C7H9FO (±0.008 eV)

- C=CC[C@H](C=O)/C=C\F: 0.000
- C=CC[C@H](C=O)/C=C/F: 0.031

C8H14O2S (±0.009 eV)

- CS(=O)(=O)[C@]12CCC[C@H]1CC2: 0.000
- CS(=O)(=O)[C@]12CCC[C@@H]1CC2: 1.167

C15H23N5O4 (±0.04 eV)

- CN(C)c1n[nH]c(OC(=O)N2CO[C@]34CCCC[C@@H]3CCO[C@H]24)n1: 0.000
- CCC(=O)N(c1nnn[nH]1)[C@H](OC(=O)OC)[C@]12CCCC[C@H]1CC2: 0.850
- COCCc1nc(NC(=O)[C@H]2NC[C@H]2OC(C)=O)cc(NN)c1C: 1.006
- CCOCc1coc([C@H](C)O[C@]2(CNc3cn[nH]n3)CCOC2)n1: 2.382
- O=C(Nc1ncon1)[C@]12CCNC[C@H]1C[C@@H]([C@H](O)[C@H]1CCON1)C2: 2.459

C8H16N4O5 (±0.012 eV)

- CC(C)(C/C=N/O)N(O)[C@]1([N+](=O)[O-])O[C@@H]1CN: 0.000
- CC(C)(C/C=N\O)N(O)[C@]1([N+](=O)[O-])O[C@H]1CN: 0.022
- CC(C)(C/C=N\O)N(O)[C@]1([N+](=O)[O-])O[C@@H]1CN: 0.049
- CC(C)(C/C=N/O)N(O)[C@]1([N+](=O)[O-])O[C@H]1CN: 0.166